# Bond lengths and angles (calculated, isolated molecules, atoms numbered as in the SMILES, hydrogens last)

## CO[C@@H]1CCC[C@H]1OS(=O)(=O)O

{"bond": "C1-O2", "length_angstrom": 1.421}
{"bond": "O2-C3", "length_angstrom": 1.422}
{"bond": "C3-C4", "length_angstrom": 1.528}
{"bond": "C4-C5", "length_angstrom": 1.549}
{"bond": "C5-C6", "length_angstrom": 1.540}
{"bond": "C6-C7", "length_angstrom": 1.516}
{"bond": "C7-O8", "length_angstrom": 1.438}
{"bond": "O8-S9", "length_angstrom": 1.585}
{"bond": "S9=O10", "length_angstrom": 1.407}
{"bond": "S9=O11", "length_angstrom": 1.420}
{"bond": "S9-O12", "length_angstrom": 1.558}
{"bond": "C7-C3", "length_angstrom": 1.519}

{"angle": "C1-O2-C3", "value_degrees": 112.7}
{"angle": "O2-C3-C4", "value_degrees": 114.2}
{"angle": "O2-C3-C7", "value_degrees": 110.4}
{"angle": "C4-C3-C7", "value_degrees": 102.9}
{"angle": "C3-C4-C5", "value_degrees": 105.0}
{"angle": "C4-C5-C6", "value_degrees": 106.0}
{"angle": "C5-C6-C7", "value_degrees": 103.9}
{"angle": "C6-C7-O8", "value_degrees": 109.5}
{"angle": "C6-C7-C3", "value_degrees": 103.2}
{"angle": "O8-C7-C3", "value_degrees": 113.6}
{"angle": "C7-O8-S9", "value_degrees": 118.2}
{"angle": "O8-S9-O10", "value_degrees": 106.0}
{"angle": "O8-S9-O11", "value_degrees": 108.2}
{"angle": "O8-S9-O12", "value_degrees": 102.2}

## C#C[C@@]1(SC)[C@@H]([C@H](CCO)COC=C)CC[C@H]2CCC[C@@H]21

{"bond": "C1#C2", "length_angstrom": 1.207}
{"bond": "C2-C3", "length_angstrom": 1.458}
{"bond": "C3-S4", "length_angstrom": 1.858}
{"bond": "S4-C5", "length_angstrom": 1.801}
{"bond": "C3-C6", "length_angstrom": 1.571}
{"bond": "C6-C7", "length_angstrom": 1.551}
{"bond": "C7-C8", "length_angstrom": 1.532}
{"bond": "C8-C9", "length_angstrom": 1.518}
{"bond": "C9-O10", "length_angstrom": 1.420}
{"bond": "C7-C11", "length_angstrom": 1.520}
{"bond": "C11-O12", "length_angstrom": 1.423}
{"bond": "O12-C13", "length_angstrom": 1.352}
{"bond": "C13=C14", "length_angstrom": 1.335}
{"bond": "C6-C15", "length_angstrom": 1.539}
{"bond": "C15-C16", "length_angstrom": 1.528}
{"bond": "C16-C17", "length_angstrom": 1.513}
{"bond": "C17-C18", "length_angstrom": 1.528}
{"bond": "C18-C19", "length_angstrom": 1.551}
{"bond": "C19-C20", "length_angstrom": 1.544}
{"bond": "C20-C21", "length_angstrom": 1.524}
{"bond": "C21-C3", "length_angstrom": 1.541}
{"bond": "C21-C17", "length_angstrom": 1.524}

{"angle": "C1-C2-C3", "value_degrees": 178.3}
{"angle": "C2-C3-S4", "value_degrees": 108.7}
{"angle": "C2-C3-C6", "value_degrees": 110.9}
{"angle": "C2-C3-C21", "value_degrees": 110.2}
{"angle": "S4-C3-C6", "value_degrees": 104.7}
{"angle": "S4-C3-C21", "value_degrees": 110.9}
{"angle": "C6-C3-C21", "value_degrees": 111.3}
{"angle": "C3-S4-C5", "value_degrees": 104.1}
{"angle": "C3-C6-C7", "value_degrees": 115.5}
{"angle": "C3-C6-C15", "value_degrees": 110.6}
{"angle": "C7-C6-C15", "value_degrees": 116.0}
{"angle": "C6-C7-C8", "value_degrees": 111.5}
{"angle": "C6-C7-C11", "value_degrees": 116.6}
{"angle": "C8-C7-C11", "value_degrees": 109.7}

## C#C[C@@]1(SC)[C@@H]2CCC[C@@H]2CC[C@@H]1[C@H](CCO)COC=C

{"bond": "C1#C2", "length_angstrom": 1.207}
{"bond": "C2-C3", "length_angstrom": 1.458}
{"bond": "C3-S4", "length_angstrom": 1.855}
{"bond": "S4-C5", "length_angstrom": 1.800}
{"bond": "C3-C6", "length_angstrom": 1.551}
{"bond": "C6-C7", "length_angstrom": 1.527}
{"bond": "C7-C8", "length_angstrom": 1.526}
{"bond": "C8-C9", "length_angstrom": 1.529}
{"bond": "C9-C10", "length_angstrom": 1.541}
{"bond": "C10-C11", "length_angstrom": 1.524}
{"bond": "C11-C12", "length_angstrom": 1.537}
{"bond": "C12-C13", "length_angstrom": 1.536}
{"bond": "C13-C14", "length_angstrom": 1.542}
{"bond": "C14-C15", "length_angstrom": 1.531}
{"bond": "C15-C16", "length_angstrom": 1.513}
{"bond": "C16-O17", "length_angstrom": 1.422}
{"bond": "C14-C18", "length_angstrom": 1.519}
{"bond": "C18-O19", "length_angstrom": 1.423}
{"bond": "O19-C20", "length_angstrom": 1.351}
{"bond": "C20=C21", "length_angstrom": 1.335}
{"bond": "C13-C3", "length_angstrom": 1.557}
{"bond": "C10-C6", "length_angstrom": 1.559}

{"angle": "C1-C2-C3", "value_degrees": 178.4}
{"angle": "C2-C3-S4", "value_degrees": 109.3}
{"angle": "C2-C3-C6", "value_degrees": 108.9}
{"angle": "C2-C3-C13", "value_degrees": 110.6}
{"angle": "S4-C3-C6", "value_degrees": 112.7}
{"angle": "S4-C3-C13", "value_degrees": 109.8}
{"angle": "C6-C3-C13", "value_degrees": 105.5}
{"angle": "C3-S4-C5", "value_degrees": 103.3}
{"angle": "C3-C6-C7", "value_degrees": 117.8}
{"angle": "C3-C6-C10", "value_degrees": 113.7}
{"angle": "C7-C6-C10", "value_degrees": 105.6}
{"angle": "C6-C7-C8", "value_degrees": 102.6}
{"angle": "C7-C8-C9", "value_degrees": 102.5}
{"angle": "C8-C9-C10", "value_degrees": 105.3}

## C#C[C@@]1(SC)[C@@H]2CCC[C@H]2CC[C@@H]1[C@H](CCO)COC=C

{"bond": "C1#C2", "length_angstrom": 1.206}
{"bond": "C2-C3", "length_angstrom": 1.461}
{"bond": "C3-S4", "length_angstrom": 1.850}
{"bond": "S4-C5", "length_angstrom": 1.802}
{"bond": "C3-C6", "length_angstrom": 1.545}
{"bond": "C6-C7", "length_angstrom": 1.524}
{"bond": "C7-C8", "length_angstrom": 1.543}
{"bond": "C8-C9", "length_angstrom": 1.551}
{"bond": "C9-C10", "length_angstrom": 1.529}
{"bond": "C10-C11", "length_angstrom": 1.510}
{"bond": "C11-C12", "length_angstrom": 1.525}
{"bond": "C12-C13", "length_angstrom": 1.539}
{"bond": "C13-C14", "length_angstrom": 1.548}
{"bond": "C14-C15", "length_angstrom": 1.533}
{"bond": "C15-C16", "length_angstrom": 1.520}
{"bond": "C16-O17", "length_angstrom": 1.425}
{"bond": "C14-C18", "length_angstrom": 1.526}
{"bond": "C18-O19", "length_angstrom": 1.422}
{"bond": "O19-C20", "length_angstrom": 1.352}
{"bond": "C20=C21", "length_angstrom": 1.334}
{"bond": "C13-C3", "length_angstrom": 1.568}
{"bond": "C10-C6", "length_angstrom": 1.521}

{"angle": "C1-C2-C3", "value_degrees": 175.2}
{"angle": "C2-C3-S4", "value_degrees": 110.6}
{"angle": "C2-C3-C6", "value_degrees": 106.3}
{"angle": "C2-C3-C13", "value_degrees": 111.9}
{"angle": "S4-C3-C6", "value_degrees": 111.4}
{"angle": "S4-C3-C13", "value_degrees": 108.3}
{"angle": "C6-C3-C13", "value_degrees": 108.4}
{"angle": "C3-S4-C5", "value_degrees": 103.7}
{"angle": "C3-C6-C7", "value_degrees": 118.4}
{"angle": "C3-C6-C10", "value_degrees": 114.3}
{"angle": "C7-C6-C10", "value_degrees": 102.5}
{"angle": "C6-C7-C8", "value_degrees": 103.3}
{"angle": "C7-C8-C9", "value_degrees": 105.8}
{"angle": "C8-C9-C10", "value_degrees": 105.1}

## C=Cc1cccc(C(=O)NCS)c1

{"bond": "C1=C2", "length_angstrom": 1.336}
{"bond": "C2-C3", "length_angstrom": 1.469}
{"bond": "C3:C4", "length_angstrom": 1.396}
{"bond": "C4:C5", "length_angstrom": 1.391}
{"bond": "C5:C6", "length_angstrom": 1.386}
{"bond": "C6:C7", "length_angstrom": 1.396}
{"bond": "C7-C8", "length_angstrom": 1.494}
{"bond": "C8=O9", "length_angstrom": 1.220}
{"bond": "C8-N10", "length_angstrom": 1.368}
{"bond": "N10-C11", "length_angstrom": 1.438}
{"bond": "C11-S12", "length_angstrom": 1.821}
{"bond": "C7:C13", "length_angstrom": 1.391}
{"bond": "C13:C3", "length_angstrom": 1.398}

{"angle": "C1-C2-C3", "value_degrees": 126.4}
{"angle": "C2-C3-C4", "value_degrees": 119.1}
{"angle": "C2-C3-C13", "value_degrees": 122.6}
{"angle": "C4-C3-C13", "value_degrees": 118.3}
{"angle": "C3-C4-C5", "value_degrees": 121.1}
{"angle": "C4-C5-C6", "value_degrees": 120.1}
{"angle": "C5-C6-C7", "value_degrees": 119.6}
{"angle": "C6-C7-C8", "value_degrees": 117.5}
{"angle": "C6-C7-C13", "value_degrees": 120.1}
{"angle": "C8-C7-C13", "value_degrees": 122.5}
{"angle": "C7-C8-O9", "value_degrees": 122.1}
{"angle": "C7-C8-N10", "value_degrees": 116.3}
{"angle": "O9-C8-N10", "value_degrees": 121.6}
{"angle": "C8-N10-C11", "value_degrees": 118.7}